# Conformers, calculated (gas phase, atoms numbered as in the SMILES, hydrogens last, from a machine-learned potential, ±0.4 kJ/mol)

## CC(=O)N[C@H]1CC[C@]1(O)Cl

{"conformer": "1", "shape": "C1-C2-N4-C5 -175°; C2-N4-C5-C6 -169°; C7-C8-O9-H20 152°; hydrogen bond O9-H···O3 1.95 Å", "relative_energy_kj_per_mol": 0.0}
{"conformer": "2", "shape": "C1-C2-N4-C5 179°; C2-N4-C5-C6 112°; C7-C8-O9-H20 -71°", "relative_energy_kj_per_mol": 6.3}
{"conformer": "3", "shape": "C1-C2-N4-C5 -173°; C2-N4-C5-C6 -131°; C7-C8-O9-H20 162°; hydrogen bond O9-H···O3 1.75 Å", "relative_energy_kj_per_mol": 6.5}
{"conformer": "4", "shape": "C1-C2-N4-C5 173°; C2-N4-C5-C6 -47°; C7-C8-O9-H20 82°; hydrogen bond O9-H···O3 1.76 Å", "relative_energy_kj_per_mol": 7.7}
{"conformer": "5", "shape": "C1-C2-N4-C5 -4°; C2-N4-C5-C6 154°; C7-C8-O9-H20 161°", "relative_energy_kj_per_mol": 10.2}

## CC(=O)N[C@H]1CC[C@@]1(O)Cl

{"conformer": "1", "shape": "C1-C2-N4-C5 173°; C2-N4-C5-C6 -164°; C7-C8-O9-H20 -153°; hydrogen bond O9-H···O3 1.99 Å", "relative_energy_kj_per_mol": 0.0}
{"conformer": "2", "shape": "C1-C2-N4-C5 -180°; C2-N4-C5-C6 111°; C7-C8-O9-H20 68°", "relative_energy_kj_per_mol": 18.9}
{"conformer": "3", "shape": "C1-C2-N4-C5 174°; C2-N4-C5-C6 78°; C7-C8-O9-H20 -164°", "relative_energy_kj_per_mol": 27.2}

## O=C(N[C@H]1C[C@H]2CCOC[C@H]2O1)[C@H]1CCc2cncnc21

{"conformer": "1", "shape": "O1-C2-N3-C4 -20°; C2-N3-C4-C5 159°; O1-C2-C13-C14 6°; C5 on C6 equatorial; O12 on C11 axial; hydrogen bond N3-H···N20 2.19 Å", "relative_energy_kj_per_mol": 0.0}
{"conformer": "2", "shape": "O1-C2-N3-C4 -6°; C2-N3-C4-C5 81°; O1-C2-C13-C14 29°; C5 on C6 equatorial; O12 on C11 axial; hydrogen bond N3-H···N20 2.03 Å", "relative_energy_kj_per_mol": 1.9}
{"conformer": "3", "shape": "O1-C2-N3-C4 -13°; C2-N3-C4-C5 156°; O1-C2-C13-C14 21°; C5 on C6 axial; O12 on C11 equatorial; hydrogen bond N3-H···N20 2.02 Å", "relative_energy_kj_per_mol": 2.6}
{"conformer": "4", "shape": "O1-C2-N3-C4 178°; C2-N3-C4-C5 165°; O1-C2-C13-C14 -21°; C5 on C6 axial; O12 on C11 equatorial", "relative_energy_kj_per_mol": 14.9}
{"conformer": "5", "shape": "O1-C2-N3-C4 -10°; C2-N3-C4-C5 146°; O1-C2-C13-C14 22°; hydrogen bond N3-H···N20 2.04 Å", "relative_energy_kj_per_mol": 18.9}

## O=C(N[C@H]1C[C@H]2CCOC[C@H]2O1)[C@@H]1CCc2cncnc21

{"conformer": "1", "shape": "O1-C2-N3-C4 -3°; C2-N3-C4-C5 140°; O1-C2-C13-C14 -13°; C5 on C6 axial; O12 on C11 equatorial; hydrogen bond N3-H···N20 2.23 Å", "relative_energy_kj_per_mol": 0.0}
{"conformer": "2", "shape": "O1-C2-N3-C4 7°; C2-N3-C4-C5 64°; O1-C2-C13-C14 -1°; C5 on C6 axial; O12 on C11 equatorial", "relative_energy_kj_per_mol": 0.2}
{"conformer": "3", "shape": "O1-C2-N3-C4 5°; C2-N3-C4-C5 61°; O1-C2-C13-C14 -9°; C5 on C6 axial; O12 on C11 equatorial; hydrogen bond N3-H···N20 2.30 Å", "relative_energy_kj_per_mol": 0.5}
{"conformer": "4", "shape": "O1-C2-N3-C4 8°; C2-N3-C4-C5 -54°; O1-C2-C13-C14 -24°; C5 on C6 axial; O12 on C11 equatorial; hydrogen bond N3-H···N20 2.01 Å", "relative_energy_kj_per_mol": 1.4}
{"conformer": "5", "shape": "O1-C2-N3-C4 5°; C2-N3-C4-C5 82°; O1-C2-C13-C14 -17°; C5 on C6 axial; O12 on C11 equatorial; hydrogen bond N3-H···N20 2.08 Å", "relative_energy_kj_per_mol": 1.5}

## O=C(N[C@H]1C[C@H]2CCOC[C@@H]2O1)[C@H]1CCc2cncnc21

{"conformer": "1", "shape": "O1-C2-N3-C4 -12°; C2-N3-C4-C5 159°; O1-C2-C13-C14 10°; C5 on C6 equatorial; O12 on C11 equatorial; hydrogen bond N3-H···N20 2.21 Å", "relative_energy_kj_per_mol": 0.0}
{"conformer": "2", "shape": "O1-C2-N3-C4 -9°; C2-N3-C4-C5 157°; O1-C2-C13-C14 21°; C5 on C6 equatorial; O12 on C11 equatorial; hydrogen bond N3-H···N20 2.04 Å", "relative_energy_kj_per_mol": 1.0}
{"conformer": "3", "shape": "O1-C2-N3-C4 -12°; C2-N3-C4-C5 157°; O1-C2-C13-C14 19°; C5 on C6 equatorial; O12 on C11 equatorial; hydrogen bond N3-H···N20 2.05 Å", "relative_energy_kj_per_mol": 1.1}
{"conformer": "4", "shape": "O1-C2-N3-C4 5°; C2-N3-C4-C5 -57°; O1-C2-C13-C14 16°; C5 on C6 equatorial; O12 on C11 equatorial; hydrogen bond N3-H···N20 2.26 Å", "relative_energy_kj_per_mol": 3.7}
{"conformer": "5", "shape": "O1-C2-N3-C4 -8°; C2-N3-C4-C5 67°; O1-C2-C13-C14 20°; C5 on C6 equatorial; O12 on C11 equatorial; hydrogen bond N3-H···N20 2.07 Å", "relative_energy_kj_per_mol": 4.2}

## N#Cc1ccc(CBCO)cc1

{"conformer": "1", "shape": "C5-C6-C7-B8 -91°; C6-C7-B8-C9 -91°; C7-B8-C9-O10 -5°; B8-C9-O10-H20 -178°", "relative_energy_kj_per_mol": 0.0}
{"conformer": "2", "shape": "C5-C6-C7-B8 -88°; C6-C7-B8-C9 0°; C7-B8-C9-O10 -180°; B8-C9-O10-H20 180°", "relative_energy_kj_per_mol": 8.4}
{"conformer": "3", "shape": "C5-C6-C7-B8 -73°; C6-C7-B8-C9 -85°; C7-B8-C9-O10 2°; B8-C9-O10-H20 71°", "relative_energy_kj_per_mol": 9.7}
{"conformer": "4", "shape": "C5-C6-C7-B8 96°; C6-C7-B8-C9 -103°; C7-B8-C9-O10 172°; B8-C9-O10-H20 179°", "relative_energy_kj_per_mol": 11.6}